Bond dissociation enthalpies (calculated, isolated molecules, 298.15 K, from a machine-learned potential, ±0.4 kcal/mol)

CSCOCS

| bond | radicals formed | bond dissociation enthalpy (kcal/mol) |
| --- | --- | --- |
| C-S | [CH3] + [S]COCS | 74.2 |
| C-S | C[S] + [CH2]OCS | 72.4 |
| C-O | [CH2]SC + [O]CS | 79.8 |
| C-O | CSC[O] + [CH2]S | 79.8 |
| C-S | [CH2]OCSC + [SH] | 73.4 |
| C-H | [CH2]SCOCS + [H] | 94.7 |
| C-H | CS[CH]OCS + [H] | 95.0 |
| C-H | CSCO[CH]S + [H] | 94.2 |
| S-H | CSCOC[S] + [H] | 87.1 |

CSCOCSC

| bond | radicals formed | bond dissociation enthalpy (kcal/mol) |
| --- | --- | --- |
| C-S | [CH3] + CSCOC[S] | 74.1 |
| C-S | C[S] + [CH2]OCSC | 72.2 |
| C-O | [CH2]SC + CSC[O] | 78.8 |
| C-H | [CH2]SCOCSC + [H] | 94.7 |
| C-H | CS[CH]OCSC + [H] | 94.1 |

ClCOCBr

| bond | radicals formed | bond dissociation enthalpy (kcal/mol) |
| --- | --- | --- |
| C-Cl | [Cl] + [CH2]OCBr | 83.8 |
| C-O | [CH2]Cl + [O]CBr | 85.4 |
| C-O | [O]CCl + [CH2]Br | 85.9 |
| C-Br | [CH2]OCCl + [Br] | 69.6 |
| C-H | Cl[CH]OCBr + [H] | 98.1 |
| C-H | ClCO[CH]Br + [H] | 98.7 |

ClCOCCl

| bond | radicals formed | bond dissociation enthalpy (kcal/mol) |
| --- | --- | --- |
| C-Cl | [Cl] + [CH2]OCCl | 83.9 |
| C-O | [CH2]Cl + [O]CCl | 85.3 |
| C-H | Cl[CH]OCCl + [H] | 98.1 |

FC(F)(F)COCCl

| bond | radicals formed | bond dissociation enthalpy (kcal/mol) |
| --- | --- | --- |
| C-F | [F] + F[C](F)COCCl | 126.7 |
| C-C | F[C](F)F + [CH2]OCCl | 95.3 |
| C-O | [CH2]C(F)(F)F + [O]CCl | 84.4 |
| C-O | [O]CC(F)(F)F + [CH2]Cl | 86.2 |
| C-Cl | [CH2]OCC(F)(F)F + [Cl] | 83.5 |
| C-H | FC(F)(F)[CH]OCCl + [H] | 98.4 |
| C-H | FC(F)(F)CO[CH]Cl + [H] | 97.0 |

FC(F)COCCl

| bond | radicals formed | bond dissociation enthalpy (kcal/mol) |
| --- | --- | --- |
| C-F | [F] + F[CH]COCCl | 120.1 |
| C-C | F[CH]F + [CH2]OCCl | 91.7 |
| C-O | [CH2]C(F)F + [O]CCl | 85.4 |
| C-O | [O]CC(F)F + [CH2]Cl | 86.5 |
| C-Cl | [CH2]OCC(F)F + [Cl] | 83.5 |
| C-H | F[C](F)COCCl + [H] | 102.2 |
| C-H | FC(F)[CH]OCCl + [H] | 98.2 |
| C-H | FC(F)CO[CH]Cl + [H] | 96.9 |